Enthalpies of isomers, computed (gas phase, 298.15 K)

C6H13NO2 (±0.8 kJ/mol)

isomer	relative enthalpy (kJ/mol)
CO[C@@H]1CC[C@@H](NO)C1	3.1
CO[C@@H]1CC[C@H](NO)C1	0.0

C15H16N5OPS (±1.4 kJ/mol)

isomer	relative enthalpy (kJ/mol)
CP(C)NC(=O)c1c(N)cc(S)c(C#N)c1/N=C\c1cc[nH]c1	7.8
CP(C)NC(=O)c1c(N)cc(S)c(C#N)c1/N=C/c1cc[nH]c1	0.0

C9H11NO (±0.9 kJ/mol)

isomer	relative enthalpy (kJ/mol)
NC/C=C\c1cccc(O)c1	7.5
NC/C=C/c1cccc(O)c1	0.0

C3H7BrN2O2 (±1.5 kJ/mol)

isomer	relative enthalpy (kJ/mol)
O=C(NBr)NCCO	2.1
NC[C@@H](NBr)C(=O)O	0.0

C14H19N3O (±1.2 kJ/mol)

isomer	relative enthalpy (kJ/mol)
O=C(Nc1ccncn1)[C@@]12CCCC[C@H]1CCC2	8.7
O=C(Nc1ccncn1)[C@@]12CCCC[C@@H]1CCC2	0.0

C6H9NO3 (±0.8 kJ/mol)

isomer	relative enthalpy (kJ/mol)
N[C@@H]1CC[C@H](C(=O)O)C1=O	1.1
N[C@@H]1CC[C@@H](C(=O)O)C1=O	0.0

C16H30N2O2SSi (±1.3 kJ/mol)

isomer	relative enthalpy (kJ/mol)
CS[C@@]1([Si](C)(C)CO[C@H]2CCC[C@@H]3N[C@@H]32)CNC[C@@H]1C(C)=O	8.4
CS[C@@]1([Si](C)(C)CO[C@@H]2CCC[C@@H]3N[C@@H]32)CNC[C@@H]1C(C)=O	3.9
CS[C@@]1([Si](C)(C)CO[C@H]2CCC[C@@H]3N[C@@H]32)CNC[C@H]1C(C)=O	0.0

C11H9FO2 (±3 kJ/mol)

isomer	relative enthalpy (kJ/mol)
CC(=O)OC1=C[C@@H]1c1ccc(F)cc1	194.4
COC(=O)[C@@H]1C=C1c1ccc(F)cc1	164.6
CC(=O)OC#CCc1ccc(F)cc1	158.4
O=C(O)CC1=C[C@@H]1c1ccc(F)cc1	140.0
O=C(O)[C@H]1[C@@H]2[C@@H](c3ccc(F)cc3)[C@H]12	113.8
O=C(O)CC#CCc1ccc(F)cc1	73.5
O=C(O)C1=C[C@@H](c2ccc(F)cc2)C1	49.7
C=C(/C=C/C(=O)O)c1ccc(F)cc1	0.0